Calculated forces (±0.009 eV/Å), one bond to hydrogen stretched or pressed. Atoms in the order of the SMILES, hydrogens last

molecule	bond	relaxed length (Å)	length (Å)	force on H, away from its neighbour (eV/Å)	energy above the relaxed shape (eV)
C=C[C@@H](C#CC)OC/C=C\O	C9–H21	1.080	0.950	6.692	0.381
CSCOCOC[S@@](C)=O	C5–H17	1.090	1.418	-4.349	0.971
CC(=O)C/C=C\C(N)=O	C5–H15	1.083	0.995	3.933	0.158
Cc1cccc(OC(F)(F)F)c1	C1–H13	1.088	1.001	3.735	0.149
CO[C@@](O)(CBr)c1cccs1	C1–H14	1.088	1.415	-4.470	0.992
C=CC/C(=N/CCC(=O)O)OC	C7–H20	1.086	0.999	3.819	0.154
CSCC(=O)C[C@@H](O)c1ccc(C#N)cc1	C1–H19	1.087	1.305	-4.033	0.536